Reaction energies (computed, isolated molecules, 298.15 K, machine-learned potential, ±2 kJ/mol)

{"reaction": "CCOCF + methane (C) ⇌ ethane (CC) + COCF", "reaction_enthalpy_kj_per_mol": 24, "delta_g_kj_per_mol": 21}
{"reaction": "N#CCOC(=O)O + methylamine (CN) ⇌ CNC(=O)OCC#N + water (O)", "reaction_enthalpy_kj_per_mol": -44, "delta_g_kj_per_mol": -43}
{"reaction": "O=c1ccn(CF)cc1 + chlorine (ClCl) ⇌ O=c1ccn(CF)cc1Cl + hydrogen chloride (Cl)", "reaction_enthalpy_kj_per_mol": -112, "delta_g_kj_per_mol": -110}
{"reaction": "CC(C)C=CC=O + methane (C) ⇌ acrolein (C=CC=O) + isobutane (CC(C)C)", "reaction_enthalpy_kj_per_mol": 25, "delta_g_kj_per_mol": 21}
{"reaction": "Cc1n[nH]cc1Cl + nitric acid (O[N+](=O)[O-]) ⇌ Cc1n[nH]c([N+](=O)[O-])c1Cl + water (O)", "reaction_enthalpy_kj_per_mol": -101, "delta_g_kj_per_mol": -95}
{"reaction": "ClC=CC=CBr + hydrogen chloride (Cl) ⇌ ClCC(Cl)C=CBr", "reaction_enthalpy_kj_per_mol": -41, "delta_g_kj_per_mol": 4}